Computed isomers of C9H7BrF3NO (gas phase, 298.15 K, machine-learned potential, ±0.2 kcal/mol)

{"isomer": "O/N=C(\\Br)Cc1ccc(C(F)(F)F)cc1", "delta_h_relative_to_the_lowest_isomer_listed_kcal_per_mol": 0.0}
{"isomer": "O/N=C(/Br)Cc1ccc(C(F)(F)F)cc1", "delta_h_relative_to_the_lowest_isomer_listed_kcal_per_mol": 2.6}